Electron affinities of radicals (calculated, isolated molecules, 298.15 K, machine-learned potential, ±2 kJ/mol)

radical,anion,electron affinity (kJ/mol)
CC(=Cc1ccc([NH])cc1)C(N)=O,CC(=Cc1ccc([NH-])cc1)C(N)=O,219
CC(=Cc1ccc(N)cc1)C([NH])=O,CC(=Cc1ccc(N)cc1)C([NH-])=O,276